## Computed electron affinities of radicals (gas phase, 298.15 K, ±2 kJ/mol)

radical	anion	electron affinity (kJ/mol)
NC(=O)c1ccccc1C([O])=O	NC(=O)c1ccccc1C(=O)[O-]	412.5